Bond dissociation enthalpy by substituent (calculated, isolated molecules, 298.15 K, ±0.5 kcal/mol)

substituent	molecule	product	bond dissociation enthalpy (kcal/mol)
tert-butyl	CC(C)(C)c1cccc(CO)c1	CC(C)(C)c1[c]c(CO)ccc1 + [H]	112.0
dimethylphosphoryl	CP(C)(=O)c1cccc(CO)c1	CP(C)(=O)c1[c]c(CO)ccc1 + [H]	112.1
methyl	Cc1cccc(CO)c1	Cc1[c]c(CO)ccc1 + [H]	112.8
methylthio	CSc1cccc(CO)c1	CSc1[c]c(CO)ccc1 + [H]	112.9
acetoxy	CC(=O)Oc1cccc(CO)c1	CC(=O)Oc1[c]c(CO)ccc1 + [H]	113.6
methoxycarbonyl	COC(=O)c1cccc(CO)c1	COC(=O)c1[c]c(CO)ccc1 + [H]	114.1
trifluoromethyl	OCc1cccc(C(F)(F)F)c1	OCc1[c]c(C(F)(F)F)ccc1 + [H]	114.2
fluoro	OCc1cccc(F)c1	OCc1[c]c(F)ccc1 + [H]	115.1

substituent	molecule	product	bond dissociation enthalpy (kcal/mol)
carbamoyl	CC(=O)NCOC(=O)c1cccc(C(N)=O)c1	CC(=O)NCOC(=O)c1[c]c(C(N)=O)ccc1 + [H]	111.8
dimethylamino	CC(=O)NCOC(=O)c1cccc(N(C)C)c1	CC(=O)NCOC(=O)c1[c]c(N(C)C)ccc1 + [H]	112.4
ethyl	CCc1cccc(C(=O)OCNC(C)=O)c1	CCc1[c]c(C(=O)OCNC(C)=O)ccc1 + [H]	113.8
H	CC(=O)NCOC(=O)c1ccccc1	CC(=O)NCOC(=O)c1[c]cccc1 + [H]	114.0
amino	CC(=O)NCOC(=O)c1cccc(N)c1	CC(=O)NCOC(=O)c1[c]c(N)ccc1 + [H]	114.5
methylsulfonyl	CC(=O)NCOC(=O)c1cccc(S(C)(=O)=O)c1	CC(=O)NCOC(=O)c1[c]c(S(C)(=O)=O)ccc1 + [H]	115.3
trifluoromethyl	CC(=O)NCOC(=O)c1cccc(C(F)(F)F)c1	CC(=O)NCOC(=O)c1[c]c(C(F)(F)F)ccc1 + [H]	115.6
carboxy	CC(=O)NCOC(=O)c1cccc(C(=O)O)c1	CC(=O)NCOC(=O)c1[c]c(C(=O)O)ccc1 + [H]	115.7

substituent	molecule	product	bond dissociation enthalpy (kcal/mol)
aminomethyl	NCc1cnc(N)cn1	NCc1[c]nc(N)cn1 + [H]	106.8
hydroxymethyl	Nc1cnc(CO)cn1	Nc1cnc(CO)[c]n1 + [H]	107.3
isopropyl	CC(C)c1cnc(N)cn1	CC(C)c1[c]nc(N)cn1 + [H]	107.4
methoxy	COc1cnc(N)cn1	COc1[c]nc(N)cn1 + [H]	108.0
trifluoromethyl	Nc1cnc(C(F)(F)F)cn1	Nc1cnc(C(F)(F)F)[c]n1 + [H]	108.8
bromo	Nc1cnc(Br)cn1	Nc1cnc(Br)[c]n1 + [H]	108.9
acetyl	CC(=O)c1cnc(N)cn1	CC(=O)c1[c]nc(N)cn1 + [H]	109.3
carboxy	Nc1cnc(C(=O)O)cn1	Nc1cnc(C(=O)O)[c]n1 + [H]	110.1